Bonds broken and formed (computed, gas phase, 298.15 K, bond dissociation enthalpies in kJ/mol, machine-learned potential, ±3 kJ/mol):

CS(=O)(=O)CC(=S)OCOC(F)(F)F + methane (C) → CCOC(F)(F)F + CS(=O)(=O)CC(O)=S; broken C-O in CS(=O)(=O)CC(=S)OCOC(F)(F)F 274.6, C-H in methane (C) 438.0; formed C-C in CCOC(F)(F)F 385.0, O-H in CS(=O)(=O)CC(O)=S 355.2; ΔH 712.6 - 740.2 = -27.6 kJ/mol